Bonds broken and formed, calculated (isolated molecules, 298.15 K, bond dissociation enthalpies in kJ/mol, ±2 kJ/mol):

NC(=O)CNc1cccc(N)c1 + S (hydrogen sulfide) -> Nc1cccc(S)c1 + NCC(N)=O: ΔH 17.3 kJ/mol
  broken: C-N in NC(=O)CNc1cccc(N)c1 420.7, S-H in S (hydrogen sulfide) 380.5
  formed: C-S in Nc1cccc(S)c1 367.0, N-H in NCC(N)=O 416.9